Computed reaction enthalpies from bond strengths (isolated molecules, 298.15 K, bond dissociation enthalpies in kJ/mol, from a machine-learned potential, ±2 kJ/mol)

CN(C)CN(C)C=C[SiH3] + ammonia, N -> CN(C)N + CN(C)C=C[SiH3]
Broken: N-C in CN(C)CN(C)C=C[SiH3] 308, N-H in ammonia, N 449
Formed: N-N in CN(C)N 261, C-H in CN(C)C=C[SiH3] 380
ΔH = 757 - 641 = 116 kJ/mol